Computed isomers (isolated molecules, 298.15 K)

**C9H10F3N3O6 (±0.9 kcal/mol)**

isomer,ΔH relative to the lowest isomer listed (kcal/mol)
O=C(NO)c1c(C(F)(F)F)cnc(O)c1NOCC(O)O,26.5
COC(=O)[C@H](O[C@@H](O)c1ncnnc1OC)OC(F)(F)F,0.0

**C9H16FN (±0.2 kcal/mol)**

isomer,ΔH relative to the lowest isomer listed (kcal/mol)
F[C@]12CCCCCC[C@@H]1NC2,0.0
F[C@]12CCCCCC[C@H]1NC2,0.1